Computed bond strengths (isolated molecules, 298.15 K, some bonds left out, ±0.4 kcal/mol)

Cc1nnn(B(O)O)n1:

bond: radicals formed, bond dissociation enthalpy (kcal/mol)
C-C: [CH3] + OB(O)n1n[c]nn1, 108.4
B-N: CC1=N[N]N=N1 + O[B]O, 124.3
B-O: Cc1nnn([B]O)n1 + [OH], 146.9
C-H: [CH2]c1nnn(B(O)O)n1 + [H], 93.9
O-H: Cc1nnn(B([O])O)n1 + [H], 114.6

C[N+](C)([O-])CC[SiH3]:

C-C: [CH2][N+](C)(C)[O-] + [CH2][SiH3], 93.4
C-Si: [CH2]C[N+](C)(C)[O-] + [SiH3], 91.3
C-H: [CH2][N+](C)([O-])CC[SiH3] + [H], 104.0
C-H: C[N+](C)([O-])[CH]C[SiH3] + [H], 105.0
C-H: C[N+](C)([O-])C[CH][SiH3] + [H], 97.2

ON1C=CC=CC1:

N-O: [OH] + C1=CC[N]C=C1, 39.6
O-H: [O]N1C=CC=CC1 + [H], 66.9
C-H: ON1[C]=CC=CC1 + [H], 110.4
C-H: ON1C=[C]C=CC1 + [H], 114.9
C-H: ON1C=C[C]=CC1 + [H], 111.8
C-H: ON1C=CC=[C]C1 + [H], 112.4
C-H: ON1[CH]C=CC=C1 + [H], 69.7

C=CC1COC(Cl)C1:

C-C: [CH]=C + ClC1C[CH]CO1, 99.1
C-Cl: C=CC1C[CH]OC1 + [Cl], 83.7
C-H: [CH]=CC1COC(Cl)C1 + [H], 111.6
C-H: C=[C]C1COC(Cl)C1 + [H], 108.6
C-H: C=C[C]1COC(Cl)C1 + [H], 83.6
C-H: C=CC1[CH]OC(Cl)C1 + [H], 95.7
C-H: C=CC1CO[C](Cl)C1 + [H], 96.4
C-H: C=CC1[CH]C(Cl)OC1 + [H], 98.5

CSCN=CCC(=O)O:

C-S: [CH3] + O=C(O)CC=NC[S], 75.1
C-S: C[S] + [CH2]N=CCC(=O)O, 62.1
C-N: [CH2]SC + [N]=CCC(=O)O, 69.0
C-C: [CH]=NCSC + [CH2]C(=O)O, 87.0
C-C: [CH2]C=NCSC + O=[C]O, 81.1
C-O: CSCN=CC[C]=O + [OH], 110.2
C-H: [CH2]SCN=CCC(=O)O + [H], 95.1
C-H: CS[CH]N=CCC(=O)O + [H], 81.3
C-H: CSCN=[C]CC(=O)O + [H], 99.1
C-H: CSCN=C[CH]C(=O)O + [H], 85.9
O-H: CSCN=CCC([O])=O + [H], 111.2

Fc1ccon1:

C-F: [F] + [c]1ccon1, 127.3
C-H: Fc1[c]con1 + [H], 123.0
C-H: Fc1c[c]on1 + [H], 118.9

CC(C#N)CF:

C-C: [CH3] + N#C[CH]CF, 84.2
C-C: C[CH]CF + [C]#N, 118.5
C-C: C[CH]C#N + [CH2]F, 82.3
C-F: [CH2]C(C)C#N + [F], 113.0
C-H: [CH2]C(C#N)CF + [H], 103.4
C-H: C[C](C#N)CF + [H], 91.5
C-H: CC(C#N)[CH]F + [H], 101.1

COc1nc(C=O)cs1:

C-O: [CH3] + [O]c1nc(C=O)cs1, 60.5
C-O: C[O] + O=Cc1cs[c]n1, 105.1
C-C: COc1n[c]cs1 + [CH]=O, 100.8
C-H: [CH2]Oc1nc(C=O)cs1 + [H], 99.8
C-H: COc1nc([C]=O)cs1 + [H], 92.0
C-H: COc1nc(C=O)[c]s1 + [H], 120.1